**Conformers (calculated, isolated molecules, atoms numbered as in the SMILES, hydrogens last, ±0.1 kcal/mol)**

CC(C)[C@H]1C[C@H]1/C=C\O:

conformer	shape	energy above the lowest (kcal/mol)
1	C1-C2-C4-C5 -158°; C5-C6-C7-C8 -54°; C7-C8-O9-H23 2°	0.00
2	C1-C2-C4-C5 81°; C5-C6-C7-C8 167°; C7-C8-O9-H23 -4°	0.57
3	C1-C2-C4-C5 -152°; C5-C6-C7-C8 -153°; C7-C8-O9-H23 177°	1.80
4	C1-C2-C4-C5 -10°; C5-C6-C7-C8 -56°; C7-C8-O9-H23 2°	2.87
5	C1-C2-C4-C5 -7°; C5-C6-C7-C8 148°; C7-C8-O9-H23 -4°	3.12

COc1c[nH]c(N)n1:

conformer	shape	energy above the lowest (kcal/mol)
1	C1-O2-C3-C4 177°; N5-C6-N7-H14 -180°	0.00
2	C1-O2-C3-C4 -1°; N5-C6-N7-H14 -178°	0.33

O=S(=O)(CC1CC1)NCC1CC1:

conformer	shape	energy above the lowest (kcal/mol)
1	O1-S2-C4-C5 49°; S2-C4-C5-C6 88°; O1-S2-N8-C9 177°; S2-N8-C9-C10 -171°; N8-C9-C10-C11 -82°	0.00
2	O1-S2-C4-C5 -177°; S2-C4-C5-C6 156°; O1-S2-N8-C9 -144°; S2-N8-C9-C10 101°; N8-C9-C10-C11 -149°	0.35
3	O1-S2-C4-C5 65°; S2-C4-C5-C6 -82°; O1-S2-N8-C9 16°; S2-N8-C9-C10 82°; N8-C9-C10-C11 -91°	0.44
4	O1-S2-C4-C5 -62°; S2-C4-C5-C6 145°; O1-S2-N8-C9 10°; S2-N8-C9-C10 178°; N8-C9-C10-C11 152°	0.49
5	O1-S2-C4-C5 58°; S2-C4-C5-C6 150°; O1-S2-N8-C9 16°; S2-N8-C9-C10 -82°; N8-C9-C10-C11 -149°	0.57

FCOCOCCCl:

conformer	shape	energy above the lowest (kcal/mol)
1	F1-C2-O3-C4 -74°; C2-O3-C4-O5 -71°; O3-C4-O5-C6 -69°; C4-O5-C6-C7 -178°; O5-C6-C7-Cl8 179°	0.00
2	F1-C2-O3-C4 75°; C2-O3-C4-O5 72°; O3-C4-O5-C6 69°; C4-O5-C6-C7 174°; O5-C6-C7-Cl8 -68°	0.32
3	F1-C2-O3-C4 -75°; C2-O3-C4-O5 -74°; O3-C4-O5-C6 -75°; C4-O5-C6-C7 86°; O5-C6-C7-Cl8 172°	0.48
4	F1-C2-O3-C4 86°; C2-O3-C4-O5 -71°; O3-C4-O5-C6 -75°; C4-O5-C6-C7 86°; O5-C6-C7-Cl8 174°	0.90
5	F1-C2-O3-C4 -75°; C2-O3-C4-O5 -71°; O3-C4-O5-C6 -68°; C4-O5-C6-C7 -74°; O5-C6-C7-Cl8 -60°	1.44

FCC[C@H](S)Br:

conformer	shape	energy above the lowest (kcal/mol)
1	F1-C2-C3-C4 61°; C2-C3-C4-S5 -172°; C3-C4-S5-H12 176°	0.00
2	F1-C2-C3-C4 60°; C2-C3-C4-S5 -170°; C3-C4-S5-H12 -55°	0.00
3	F1-C2-C3-C4 -61°; C2-C3-C4-S5 -64°; C3-C4-S5-H12 -59°	0.28
4	F1-C2-C3-C4 -61°; C2-C3-C4-S5 -68°; C3-C4-S5-H12 171°	0.62
5	F1-C2-C3-C4 61°; C2-C3-C4-S5 -176°; C3-C4-S5-H12 61°	1.13

c1cc(C2CCC2)no1:

conformer	shape	energy above the lowest (kcal/mol)
1	C2-C3-C4-C5 -52°	0.00
2	C2-C3-C4-C5 128°	0.70
3	C2-C3-C4-C5 171°	0.91
4	C2-C3-C4-C5 49°	1.22